Calculated tautomeric equilibria (gas phase, 298.15 K, machine-learned potential, ±3 kJ/mol)

tautomer A	tautomer B	ΔH (A to B) (kJ/mol)	ΔG (A to B) (kJ/mol)	B at equilibrium (%)
CC(=O)NC1(C(N)=O)CCCCC1S(C)(=O)=O	CC(=O)NC1(C(=N)O)CCCCC1S(C)(=O)=O	40.1	43.8	<1
CC(=O)NC1(C(N)=O)CCCCC1S(C)(=O)=O	C=C(O)NC1(C(N)=O)CCCCC1S(C)(=O)=O	116.2	121.7	<1
CC(=O)NC1(C(N)=O)CCCCC1S(C)(=O)=O	C=C(O)NC1(C(=N)O)CCCCC1S(C)(=O)=O	194.1	197.5	<1
CC(=O)NC1(C(N)=O)CCCCC1S(C)(=O)=O	CC(O)=NC1(C(=N)O)CCCCC1S(C)(=O)=O	133.8	135.6	<1